# Proton affinities (computed, isolated molecules, 298.15 K, ±1.9 kJ/mol)

## N#CCc1ccon1

ion formed: atom | proton affinity (kJ/mol)
- N#CCc1cco[nH+]1: N | 832
- [NH+]#CCc1ccon1: N | 788

## O=C1CC(O)CN1O

- OC1CC(=[OH+])N(O)C1: O | 880
- O=C1CC([OH2+])CN1O: O | 747

## CC(=O)NC(CS)CCC=O

- CC(=[OH+])NC(CS)CCC=O: O | 948